Electron affinities of radicals, calculated (gas phase, 298.15 K, from a machine-learned potential, ±0.5 kcal/mol):

{"radical": "CN(C)CNC(=O)[CH]C=[N+]=[N-]", "anion": "CN(C)CNC(=O)[CH-]C=[N+]=[N-]", "electron_affinity_kcal_per_mol": 29.9}
{"radical": "[NH]COCN", "anion": "[NH-]COCN", "electron_affinity_kcal_per_mol": 34.1}
{"radical": "[NH]c1ccc(C2CC2[N+](=O)[O-])cc1", "anion": "[NH-]c1ccc(C2CC2[N+](=O)[O-])cc1", "electron_affinity_kcal_per_mol": 48.3}
{"radical": "[CH2]C(=O)c1cncc(C(F)(F)F)c1", "anion": "[CH2-]C(=O)c1cncc(C(F)(F)F)c1", "electron_affinity_kcal_per_mol": 59.7}
{"radical": "CC(C)(C)C1CCCC(C([NH])=O)O1", "anion": "CC(C)(C)C1CCCC(C([NH-])=O)O1", "electron_affinity_kcal_per_mol": 67.3}
{"radical": "CN(C)C[N]C(=O)CC=[N+]=[N-]", "anion": "CN(C)C[N-]C(=O)CC=[N+]=[N-]", "electron_affinity_kcal_per_mol": 71.7}